Heats of reaction, calculated (isolated molecules, 298.15 K, ±3 kJ/mol):

reaction: ΔH (kJ/mol); ΔG (kJ/mol)
- CC(=O)c1cocc1C(N)=O + CO (methanol) ⇌ COC(C)(O)c1cocc1C(N)=O: -28; 29